## Reaction enthalpies from bond strengths, calculated (isolated molecules, 298.15 K, bond dissociation enthalpies in kJ/mol, from a machine-learned potential, ±3 kJ/mol)

CC(=O)c1ccc2ccc(C)nc2c1 + Cl (hydrogen chloride) -> Cc1ccc2ccc(Cl)cc2n1 + CC=O (acetaldehyde)
Broken: C-C in CC(=O)c1ccc2ccc(C)nc2c1 411.2, Cl-H in Cl (hydrogen chloride) 431.1
Formed: C-Cl in Cc1ccc2ccc(Cl)cc2n1 405.1, C-H in CC=O (acetaldehyde) 372.9
ΔH = 842.3 - 778.0 = 64.3 kJ/mol